# Acidities (calculated, gas phase, 298.15 K, ±0.5 kcal/mol)

## OC(=COc1ccccc1)C1CC1

| ion formed | atom | deprotonation enthalpy (kcal/mol) |
| --- | --- | --- |
| [O-]C(=COc1ccccc1)C1CC1 | O | 347.7 |

## OC(=Cc1ccc(F)cc1)C1CC1

| ion formed | atom | deprotonation enthalpy (kcal/mol) |
| --- | --- | --- |
| [O-]C(=Cc1ccc(F)cc1)C1CC1 | O | 336.2 |

## OC(=Cc1ccco1)C1CC1

| ion formed | atom | deprotonation enthalpy (kcal/mol) |
| --- | --- | --- |
| [O-]C(=Cc1ccco1)C1CC1 | O | 345.6 |

## OC=C(CO)C1CC1

| ion formed | atom | deprotonation enthalpy (kcal/mol) |
| --- | --- | --- |
| [O-]C=C(CO)C1CC1 | O | 346.6 |

## OCC(=CF)C1CC1

| ion formed | atom | deprotonation enthalpy (kcal/mol) |
| --- | --- | --- |
| [O-]CC(=CF)C1CC1 | O | 369.7 |

## OCC(=Cc1cccs1)C1CC1

| ion formed | atom | deprotonation enthalpy (kcal/mol) |
| --- | --- | --- |
| [O-]CC(=Cc1cccs1)C1CC1 | O | 366.0 |

## OCC=C(F)C1CC1

| ion formed | atom | deprotonation enthalpy (kcal/mol) |
| --- | --- | --- |
| [O-]CC=C(F)C1CC1 | O | 370.2 |